**Elephant cut from zinc oxide, Zn29O29, heated, 1.5 ps at each temperature, calculated**

temperature (K)  bonds left from before heating  pieces  outcome
300              97%                             1       holds its shape
700              93%                             1       holds its shape
1100             80%                             1       rearranges
1600             80%                             1       rearranges
2200             68%                             1       loses its order

**Gate cut from silver chloride, Ag22Cl22**

Root-mean-square spreads of the atoms along three axes (Å): as cut 8.7 × 2.8 × 1.2, relaxed 4.4 × 2.4 × 1.9

Energy released: 13.1 eV, ±2%

**Giraffe cut from silver chloride, Ag26Cl26**

Root-mean-square spreads of the atoms along three axes (Å): as cut 6.2 × 4.1 × 1.8, relaxed 4.8 × 2.6 × 2.0

Energy released: 16.8 eV, ±2%

**Letter cut from potassium bromide, K11Br11, heated, 1.5 ps at each temperature**

| temperature (K) | bonds left from before heating | pieces | outcome |
| --- | --- | --- | --- |
| 300 | 100% | 1 | bends but holds |
| 700 | 100% | 1 | bends but holds |
| 1100 | 90% | 1 | bends but holds |
| 1600 | 65% | 1 | loses its order |
| 2200 | 45% | 1 | loses its order and draws into a ball |

Relaxed (Å):
Br (-2.63, -3.04, 2.95); K (-2.43, -0.34, 4.51); Br (-2.74, 2.25, 6.21); K (-2.88, 2.00, 9.22); Br (-2.82, -0.18, 11.43); K (-2.80, -2.55, 13.42); Br (1.84, -3.92, 3.26); K (-0.69, -4.29, 5.00); Br (-0.29, -1.63, 6.69); K (-0.29, -1.62, 9.84); Br (-0.79, -4.16, 11.72); K (-0.01, -2.14, 1.51); Br (0.37, 0.46, 3.22); K (0.40, 1.72, 6.29); Br (0.23, 1.89, 9.69); K (-0.10, 0.84, 12.79); Br (-0.55, -1.24, 15.12); K (2.45, -1.30, 4.86); Br (3.51, 1.04, 6.61); K (3.28, 1.13, 9.62); Br (2.34, -0.94, 11.74); K (1.39, -3.17, 13.67)